# Calculated reaction energies (isolated molecules, 298.15 K, from a machine-learned potential, ±0.03 eV)

| reaction | reaction enthalpy (eV) | ΔG (eV) | log10 K |
| --- | --- | --- | --- |
| COCC(CCCc1ccccc1)C(=O)OC + ClCl (chlorine) → COCC(CCCc1ccccc1)C(=O)OCCl + Cl (hydrogen chloride) | -1.258 | -1.222 | 20.7 |
| COCC(CCCc1ccccc1)C(=O)OC + C (methane) → CCOC + COC(=O)CCCCc1ccccc1 | 0.161 | 0.007 | -0.1 |
| COCC(CCF)C(C)C + C (methane) → CC(C)C(C)CCF + COC (dimethyl ether) | 0.247 | 0.167 | -2.8 |
| COCC(CCF)C(C)C + ClCl (chlorine) → COC(Cl)C(CCF)C(C)C + Cl (hydrogen chloride) | -1.474 | -1.450 | 24.5 |
| COCC(CCN(C)C)S(C)(=O)=O + ClCl (chlorine) → COCC(CC(Cl)N(C)C)S(C)(=O)=O + Cl (hydrogen chloride) | -1.539 | -1.514 | 25.6 |
| COCC(CCN(C)C)S(C)(=O)=O + C (methane) → CCOC + CN(C)CCCS(C)(=O)=O | 0.181 | 0.057 | -1.0 |
| COCC(CCO)C(C)=O + C (methane) → CCCO (1-propanol) + COCCC(C)=O | 0.263 | 0.110 | -1.9 |
| COCC(CCO)C(C)=O + [H][H] (hydrogen) → COCC(CCO)C(C)O | -0.545 | -0.138 | 2.3 |
| COCC(CCS(C)(=O)=O)C(=O)OC + ClCl (chlorine) → COCC(CCS(C)(=O)=O)C(=O)OCCl + Cl (hydrogen chloride) | -1.149 | -1.122 | 19.0 |
| COCC(CCS(C)(=O)=O)C(=O)OC + C (methane) → COC (dimethyl ether) + COC(=O)C(C)CCS(C)(=O)=O | 0.204 | 0.160 | -2.7 |
| COCC(CO)CCN → C=C(CCN)COC + O (water) | 0.449 | -0.077 | 1.3 |
| COCC(CO)CCN + C (methane) → CCC(CO)COC + CN (methylamine) | 0.283 | 0.152 | -2.6 |